# Isomers, calculated (isolated molecules, 298.15 K)

## C4H9NO2 (±0.17 kcal/mol)

isomer: enthalpy above the lowest of these (kcal/mol)
N[C@H]1CO[C@@H](O)C1: 0.0
N[C@H]1CO[C@H](O)C1: 1.7

## C4H8ClNO2 (±0.4 kcal/mol)

NC(=O)C[C@H](Cl)CO: 0.0
NC[C@H](CCl)C(=O)O: 0.9
C[C@H](Cl)CC[N+](=O)[O-]: 69.4

## C8H10N4O (±0.6 kcal/mol)

COc1cc2cc(N)nc(N)c2[nH]1: 0.0
NC(=O)c1nncc2c1CNCC2: 14.0
O=C(c1nnc[nH]1)N1C[C@H]2CC[C@H]21: 44.4
O=C(NC1CCC1)c1nccnn1: 44.9
C#Cc1nnn(CCCC(C)=O)n1: 72.1

## C11H19F2NOS (±0.3 kcal/mol)

CCOCS[C@H]1N[C@@H]2C[C@H](C(F)F)CC[C@@H]21: 0.0
CCOCS[C@H]1N[C@H]2C[C@H](C(F)F)CC[C@H]21: 2.2
CCOCS[C@H]1N[C@@H]2C[C@H](C(F)F)CC[C@H]21: 7.1
CCOCS[C@H]1N[C@H]2C[C@@H](C(F)F)CC[C@@H]21: 7.5

## C6H2F3N5 (±0.6 kcal/mol)

FC(F)(F)c1ncnc2cnnnc12: 0.0
FC(F)(F)c1nncc2ncnnc12: 7.3

## C14H27BO2 (±0.3 kcal/mol)

CC(C)[C@H]1CC[C@H]2CCCCC[C@@H](B(O)O)[C@@H]21: 0.0
CC(C)[C@H]1CC[C@H]2CCCCC[C@H](B(O)O)[C@@H]21: 0.6
CC(C)[C@H]1CC[C@@H]2CCCCC[C@H](B(O)O)[C@@H]21: 4.4
CC(C)[C@H]1CC[C@H]2CCCCC[C@H](B(O)O)[C@H]21: 6.5

## C8H14O (±0.19 kcal/mol)

CO[C@]12CCC[C@H]1CC2: 0.0
CO[C@]12CCC[C@@H]1CC2: 22.1

## C14H17BO5 (±0.3 kcal/mol)

CC(=O)OB(O)[C@H]1CC[C@@H](OC(=O)c2ccccc2)C1: 0.0
CC(=O)OB(O)[C@H]1CC[C@H](OC(=O)c2ccccc2)C1: 2.2